Computed conformers (isolated molecules, atoms numbered as in the SMILES, hydrogens last, ±0.004 eV)

**CO[C@@H]1C[C@@H](C(C)C)C(=O)O1**

conformer: shape | relative energy (eV)
- 1: C1-O2-C3-C4 180°; C4-C5-C6-C7 59° | 0.000
- 2: C1-O2-C3-C4 179°; C4-C5-C6-C7 -166° | 0.032
- 3: C1-O2-C3-C4 -176°; C4-C5-C6-C7 62° | 0.085
- 4: C1-O2-C3-C4 -175°; C4-C5-C6-C7 170° | 0.116
- 5: C1-O2-C3-C4 56°; C4-C5-C6-C7 60° | 0.135

**C=C[C@@H](N)N/C=C/OC(C)=O**

- 1: C1-C2-C3-N4 123°; C2-C3-N4-H16 -54°; C2-C3-N5-C6 69°; C3-N5-C6-C7 12°; C6-C7-O8-C9 180° | 0.000
- 2: C1-C2-C3-N4 -9°; C2-C3-N4-H16 -67°; C2-C3-N5-C6 169°; C3-N5-C6-C7 -15°; C6-C7-O8-C9 -173° | 0.022
- 3: C1-C2-C3-N4 127°; C2-C3-N4-H16 -176°; C2-C3-N5-C6 67°; C3-N5-C6-C7 -138°; C6-C7-O8-C9 -177° | 0.032
- 4: C1-C2-C3-N4 118°; C2-C3-N4-H16 180°; C2-C3-N5-C6 172°; C3-N5-C6-C7 -15°; C6-C7-O8-C9 -168° | 0.053
- 5: C1-C2-C3-N4 123°; C2-C3-N4-H16 -175°; C2-C3-N5-C6 -58°; C3-N5-C6-C7 141°; C6-C7-O8-C9 -178° | 0.066

**C=C[C@@H](N)N/C=C\OC(C)=O**

- 1: C1-C2-C3-N4 10°; C2-C3-N4-H16 62°; C2-C3-N5-C6 169°; C3-N5-C6-C7 144°; C6-C7-O8-C9 178° | 0.000
- 2: C1-C2-C3-N4 -140°; C2-C3-N4-H16 61°; C2-C3-N5-C6 170°; C3-N5-C6-C7 144°; C6-C7-O8-C9 179° | 0.000
- 3: C1-C2-C3-N4 126°; C2-C3-N4-H16 -56°; C2-C3-N5-C6 68°; C3-N5-C6-C7 -148°; C6-C7-O8-C9 -179° | 0.009
- 4: C1-C2-C3-N4 116°; C2-C3-N4-H16 -63°; C2-C3-N5-C6 61°; C3-N5-C6-C7 147°; C6-C7-O8-C9 179° | 0.011
- 5: C1-C2-C3-N4 -8°; C2-C3-N4-H16 180°; C2-C3-N5-C6 74°; C3-N5-C6-C7 -145°; C6-C7-O8-C9 -180° | 0.047

**C=C[C@@H](C=O)/C=C\C#N**

- 1: C1-C2-C3-C4 115°; C2-C3-C4-O5 110°; C2-C3-C6-C7 97° | 0.000
- 2: C1-C2-C3-C4 118°; C2-C3-C4-O5 114°; C2-C3-C6-C7 86° | 0.001
- 3: C1-C2-C3-C4 114°; C2-C3-C4-O5 112°; C2-C3-C6-C7 101° | 0.001
- 4: C1-C2-C3-C4 -25°; C2-C3-C4-O5 112°; C2-C3-C6-C7 102° | 0.022

**C=C(C)COC(=O)C[Si](C)(C)C**

- 1: C1-C2-C4-O5 121°; C2-C4-O5-C6 174°; C4-O5-C6-O7 1°; O5-C6-C8-Si9 93°; C6-C8-Si9-C10 -57° | 0.000
- 2: C1-C2-C4-O5 115°; C2-C4-O5-C6 99°; C4-O5-C6-O7 -1°; O5-C6-C8-Si9 88°; C6-C8-Si9-C10 57° | 0.004
- 3: C1-C2-C4-O5 -124°; C2-C4-O5-C6 179°; C4-O5-C6-O7 1°; O5-C6-C8-Si9 89°; C6-C8-Si9-C10 -62° | 0.012
- 4: C1-C2-C4-O5 2°; C2-C4-O5-C6 -174°; C4-O5-C6-O7 -1°; O5-C6-C8-Si9 -89°; C6-C8-Si9-C10 62° | 0.015
- 5: C1-C2-C4-O5 -2°; C2-C4-O5-C6 172°; C4-O5-C6-O7 0°; O5-C6-C8-Si9 83°; C6-C8-Si9-C10 170° | 0.016

**O=CN1C[C@@H](Cl)CC1=O**

- 1: O1-C2-N3-C4 1° | 0.000
- 2: O1-C2-N3-C4 1° | 0.023